Calculated electron affinities of radicals (isolated molecules, 298.15 K, machine-learned potential, ±0.02 eV)

radical: anion, electron affinity (eV)
- CON1CC[C](C=O)CC1=O: CON1CC[C-](C=O)CC1=O, 2.108
- CON1CCC(C=O)[CH]C1=O: CON1CCC(C=O)[CH-]C1=O, 2.085
- CON1CCC(C[NH])CC1=O: CON1CCC(C[NH-])CC1=O, 1.212
- CON1CCC(CN)[CH]C1=O: CON1CCC(CN)[CH-]C1=O, 1.813
- CON1CCC(C[O])CC1=O: CON1CCC(C[O-])CC1=O, 2.356
- CON1CCC(CO)[CH]C1=O: CON1CCC(CO)[CH-]C1=O, 2.056
- CON1CCC(Cc2ccccc2)[CH]C1=O: CON1CCC(Cc2ccccc2)[CH-]C1=O, 1.795
- [CH2]C(=O)OC1CCN(OC)C(=O)C1: [CH2-]C(=O)OC1CCN(OC)C(=O)C1, 2.119
- CON1CCC(OC(C)=O)[CH]C1=O: CON1CCC(OC(C)=O)[CH-]C1=O, 2.231
- CON1CC[C](S(C)(=O)=O)CC1=O: CON1CC[C-](S(C)(=O)=O)CC1=O, 2.308
- [CH2]S(=O)(=O)C1CCN(OC)C(=O)C1: [CH2-]S(=O)(=O)C1CCN(OC)C(=O)C1, 2.636
- CON1CCC(S(C)(=O)=O)[CH]C1=O: CON1CCC(S(C)(=O)=O)[CH-]C1=O, 2.512
- CON1CCC([S])CC1=O: CON1CCC([S-])CC1=O, 2.557
- CON1CCC(S)[CH]C1=O: CON1CCC(S)[CH-]C1=O, 2.047
- CON1CCC(SC)[CH]C1=O: CON1CCC(SC)[CH-]C1=O, 2.024